Conformers of c1ccc2c(c1)CCCC[C@H]2/N=N/c1cnoc1Cc1cnn[nH]1, calculated (gas phase, atoms numbered as in the SMILES, hydrogens last, ±0.1 kcal/mol)

conformer: shape | relative energy (kcal/mol)
1: C10-C11-N12-N13 -123°; N12-N13-C14-C15 157°; O17-C18-C19-C20 -95°; C18-C19-C20-C21 107°; hydrogen bond N24-H···N12 2.19 Å | 0.00
2: C10-C11-N12-N13 -117°; N12-N13-C14-C15 -1°; O17-C18-C19-C20 -63°; C18-C19-C20-C21 -132° | 0.64
3: C10-C11-N12-N13 -109°; N12-N13-C14-C15 179°; O17-C18-C19-C20 -96°; C18-C19-C20-C21 103° | 0.71
4: C10-C11-N12-N13 -112°; N12-N13-C14-C15 180°; O17-C18-C19-C20 100°; C18-C19-C20-C21 121° | 1.88
5: C10-C11-N12-N13 19°; N12-N13-C14-C15 4°; O17-C18-C19-C20 -66°; C18-C19-C20-C21 -130° | 2.22